## Reaction energies, calculated (gas phase, 298.15 K, from a machine-learned potential, ±0.03 eV)

reaction: type | heat of reaction (eV) | ΔG (eV)
CC#CC=CC=CBr + water, O ⇌ CC#CCC(O)C=CBr: addition of water to the C=C bond | -0.149 | 0.340
NC(=O)C1COC(=O)C1Cl + water, O ⇌ ammonia, N + O=C1OCC(C(=O)O)C1Cl: hydrolysis of the C(=O)-N bond | 0.128 | 0.137